# Conformers, computed (isolated molecules, atoms numbered as in the SMILES, hydrogens last, from a machine-learned potential, ±0.4 kJ/mol)

## C#Cc1cccnc1CCCc1ncon1

conformer: shape, energy above the lowest (kJ/mol)
- 1: N7-C8-C9-C10 53°; C8-C9-C10-C11 56°; C9-C10-C11-C12 54°; C10-C11-C12-N13 50°, 0.0
- 2: N7-C8-C9-C10 94°; C8-C9-C10-C11 -180°; C9-C10-C11-C12 -66°; C10-C11-C12-N13 -65°, 1.2
- 3: N7-C8-C9-C10 -98°; C8-C9-C10-C11 66°; C9-C10-C11-C12 -178°; C10-C11-C12-N13 64°, 2.7
- 4: N7-C8-C9-C10 96°; C8-C9-C10-C11 -180°; C9-C10-C11-C12 -177°; C10-C11-C12-N13 64°, 2.9
- 5: N7-C8-C9-C10 -95°; C8-C9-C10-C11 60°; C9-C10-C11-C12 66°; C10-C11-C12-N13 -166°, 4.0

## C=CC=C=Cc1ccc(N)cc1

- 1: C1-C2-C3-C4 180°; C4-C5-C6-C7 -1°; C8-C9-N10-H20 27°, 0.0
- 2: C1-C2-C3-C4 -12°; C4-C5-C6-C7 -4°; C8-C9-N10-H20 157°, 9.4
- 3: C1-C2-C3-C4 -3°; C4-C5-C6-C7 178°; C8-C9-N10-H20 156°, 9.4
- 4: C1-C2-C3-C4 0°; C4-C5-C6-C7 -176°; C8-C9-N10-H20 27°, 9.4

## CN(c1ccno1)[C@@H](C(=O)O)[P@](C)[C@@H]1CSCS1

- 1: C1-N2-C3-C4 -164°; C1-N2-C8-C9 93°; N2-C8-C9-O10 146°; C8-C9-O11-H25 179°; N2-C8-P12-C13 153°, 0.0
- 2: C1-N2-C3-C4 -165°; C1-N2-C8-C9 96°; N2-C8-C9-O10 141°; C8-C9-O11-H25 179°; N2-C8-P12-C13 159°, 1.1
- 3: C1-N2-C3-C4 -163°; C1-N2-C8-C9 93°; N2-C8-C9-O10 145°; C8-C9-O11-H25 179°; N2-C8-P12-C13 155°, 2.4
- 4: C1-N2-C3-C4 -8°; C1-N2-C8-C9 -62°; N2-C8-C9-O10 6°; C8-C9-O11-H25 180°; N2-C8-P12-C13 161°, 2.9
- 5: C1-N2-C3-C4 176°; C1-N2-C8-C9 -46°; N2-C8-C9-O10 128°; C8-C9-O11-H25 180°; N2-C8-P12-C13 173°, 3.4

## CN(c1ccno1)[C@@H](C(=O)O)[P@](C)[C@H]1CSCS1

- 1: C1-N2-C3-C4 -8°; C1-N2-C8-C9 -62°; N2-C8-C9-O10 19°; C8-C9-O11-H25 180°; N2-C8-P12-C13 180°, 0.0
- 2: C1-N2-C3-C4 -9°; C1-N2-C8-C9 -63°; N2-C8-C9-O10 3°; C8-C9-O11-H25 180°; N2-C8-P12-C13 154°, 3.7
- 3: C1-N2-C3-C4 -163°; C1-N2-C8-C9 95°; N2-C8-C9-O10 139°; C8-C9-O11-H25 178°; N2-C8-P12-C13 161°, 8.0
- 4: C1-N2-C3-C4 161°; C1-N2-C8-C9 -75°; N2-C8-C9-O10 -158°; C8-C9-O11-H25 179°; N2-C8-P12-C13 158°, 9.2
- 5: C1-N2-C3-C4 159°; C1-N2-C8-C9 -67°; N2-C8-C9-O10 10°; C8-C9-O11-H25 -179°; N2-C8-P12-C13 149°, 12.7